Bond dissociation enthalpy by substituent, calculated (gas phase, 298.15 K, ±0.6 kcal/mol)

substituent: molecule; product; bond dissociation enthalpy (kcal/mol)
mercapto: CC(C)(CS)c1ccccc1; [CH3] + C[C](CS)c1ccccc1; 75.6
carboxy: CC(C)(CC(=O)O)c1ccccc1; [CH3] + C[C](CC(=O)O)c1ccccc1; 75.7
vinyl: C=CCC(C)(C)c1ccccc1; C=CC[C](C)c1ccccc1 + [CH3]; 76.1
trifluoromethyl: CC(C)(CC(F)(F)F)c1ccccc1; [CH3] + C[C](CC(F)(F)F)c1ccccc1; 74.0
aminomethyl: CC(C)(CCN)c1ccccc1; [CH3] + C[C](CCN)c1ccccc1; 74.8

vinyl: C=CCNS(=O)(=O)c1cccc(SC)c1; C=CCNS(=O)(=O)c1[c]ccc(SC)c1 + [H]; 115.0
amino: CSc1cccc(S(=O)(=O)NCN)c1; CSc1cc[c]c(S(=O)(=O)NCN)c1 + [H]; 115.0
mercapto: CSc1cccc(S(=O)(=O)NCS)c1; CSc1cc[c]c(S(=O)(=O)NCS)c1 + [H]; 115.0
hydroxy: CSc1cccc(S(=O)(=O)NCO)c1; CSc1cc[c]c(S(=O)(=O)NCO)c1 + [H]; 115.3
cyclopropyl: CSc1cccc(S(=O)(=O)NCC2CC2)c1; CSc1cc[c]c(S(=O)(=O)NCC2CC2)c1 + [H]; 114.9

acetyl: CC(=O)c1ccc2ccc(S)cc2n1; CC(=O)c1c[c]c2ccc(S)cc2n1 + [H]; 112.5
fluoro: Fc1ccc2ccc(S)cc2n1; Fc1c[c]c2ccc(S)cc2n1 + [H]; 113.4
chloro: Sc1ccc2ccc(Cl)nc2c1; Sc1ccc2[c]cc(Cl)nc2c1 + [H]; 113.0
cyclopropyl: Sc1ccc2ccc(C3CC3)nc2c1; Sc1ccc2[c]cc(C3CC3)nc2c1 + [H]; 112.3
aminomethyl: NCc1ccc2ccc(S)cc2n1; NCc1c[c]c2ccc(S)cc2n1 + [H]; 112.3